Bond dissociation enthalpies, computed (gas phase, 298.15 K, from a machine-learned potential, ±0.5 kcal/mol):

OCCc1nccnn1:

bond,radicals formed,bond dissociation enthalpy (kcal/mol)
C-C,[CH2]O + [CH2]c1nccnn1,79.7
C-H,OC[CH]c1nccnn1 + hydrogen atom ([H]),91.3
C-H,O[CH]Cc1nccnn1 + hydrogen atom ([H]),94.4
C-O,hydroxyl radical ([OH]) + [CH2]Cc1nccnn1,97.2
C-H,OCCc1n[c]cnn1 + hydrogen atom ([H]),105.1
C-C,[CH2]CO + [c]1nccnn1,106.3
O-H,[O]CCc1nccnn1 + hydrogen atom ([H]),107.7
C-H,OCCc1nc[c]nn1 + hydrogen atom ([H]),109.6

OCCc1nccs1:

bond,radicals formed,bond dissociation enthalpy (kcal/mol)
C-C,[CH2]O + [CH2]c1nccs1,76.7
C-H,OC[CH]c1nccs1 + hydrogen atom ([H]),88.3
C-H,O[CH]Cc1nccs1 + hydrogen atom ([H]),94.4
C-O,hydroxyl radical ([OH]) + [CH2]Cc1nccs1,97.7
C-C,[CH2]CO + [c]1nccs1,107.0
O-H,[O]CCc1nccs1 + hydrogen atom ([H]),107.9
C-H,OCCc1n[c]cs1 + hydrogen atom ([H]),114.9
C-H,OCCc1nc[c]s1 + hydrogen atom ([H]),119.0

OCCc1ncn[nH]1:

bond,radicals formed,bond dissociation enthalpy (kcal/mol)
C-C,[CH2]O + [CH2]c1ncn[nH]1,79.9
C-H,OC[CH]c1ncn[nH]1 + hydrogen atom ([H]),91.5
C-H,O[CH]Cc1ncn[nH]1 + hydrogen atom ([H]),94.5
C-O,hydroxyl radical ([OH]) + [CH2]Cc1ncn[nH]1,97.3
O-H,[O]CCc1ncn[nH]1 + hydrogen atom ([H]),106.7
N-H,OCCC1=NC=N[N]1 + hydrogen atom ([H]),106.9
C-C,[CH2]CO + [c]1ncn[nH]1,114.6
C-H,OCCc1n[c]n[nH]1 + hydrogen atom ([H]),119.0

OCCc1ncncn1:

bond,radicals formed,bond dissociation enthalpy (kcal/mol)
C-C,[CH2]O + [CH2]c1ncncn1,80.2
C-H,OC[CH]c1ncncn1 + hydrogen atom ([H]),91.6
C-H,O[CH]Cc1ncncn1 + hydrogen atom ([H]),94.4
C-O,hydroxyl radical ([OH]) + [CH2]Cc1ncncn1,96.9
C-C,[CH2]CO + [c]1ncncn1,104.6
O-H,[O]CCc1ncncn1 + hydrogen atom ([H]),107.5
C-H,OCCc1n[c]ncn1 + hydrogen atom ([H]),108.1